## Vibrations (calculated, gas phase, harmonic)

### O=C1O[C@@H](S)C[C@@H]1Cc1ccccc1, C11H12O2S

Vibrational wavenumbers, cm⁻¹: 35, 49, 66, 98, 115, 194, 203, 249, 309, 356, 376, 409, 414, 482, 518, 565, 624, 629, 686, 715, 734, 755, 767, 782, 826, 867, 876, 907, 939, 988, 994, 1010, 1012, 1015, 1022, 1051, 1069, 1100, 1118, 1157, 1173, 1197, 1203, 1234, 1241, 1263, 1293, 1325, 1344, 1353, 1365, 1371, 1394, 1487, 1489, 1500, 1534, 1632, 1654, 1851, 2710, 3042, 3055, 3070, 3102, 3129, 3140, 3165, 3182, 3191, 3199, 3208
Zero-point energy: 130.4 kcal/mol
Entropy at 298.15 K (vibrations below 60 cm^-1 counted as 60): 466.8 J/(mol K)
Rotational constants (GHz): 1.285, 0.354, 0.326

### O=C1O[C@@H](S)C[C@H]1Cc1ccccc1, C11H12O2S

Vibrational wavenumbers, cm⁻¹: 55, 64, 78, 97, 108, 194, 235, 268, 308, 355, 363, 400, 414, 489, 519, 586, 618, 628, 639, 714, 728, 749, 769, 792, 846, 870, 892, 920, 942, 984, 996, 1004, 1012, 1019, 1050, 1056, 1063, 1101, 1115, 1174, 1185, 1194, 1204, 1221, 1239, 1287, 1300, 1327, 1334, 1348, 1369, 1370, 1388, 1488, 1490, 1504, 1534, 1629, 1653, 1837, 2688, 3052, 3073, 3087, 3103, 3104, 3139, 3168, 3183, 3190, 3200, 3210
Zero-point energy: 130.5 kcal/mol
Entropy at 298.15 K (vibrations below 60 cm^-1 counted as 60): 462.4 J/(mol K)
Rotational constants (GHz): 0.867, 0.571, 0.470